Computed conformers of CC(=O)Nc1ccc(C)cc1B(O)O (gas phase, atoms numbered as in the SMILES, hydrogens last, from a machine-learned potential, ±0.1 kcal/mol)

conformer	shape	energy above the lowest (kcal/mol)
1	C1-C2-N4-C5 -24°; C2-N4-C5-C6 -83°; C10-C11-B12-O13 -173°; C11-B12-O13-H25 0°; C11-B12-O14-H26 -179°	0.00
2	C1-C2-N4-C5 177°; C2-N4-C5-C6 3°; C10-C11-B12-O13 178°; C11-B12-O13-H25 -180°; C11-B12-O14-H26 -180°; hydrogen bond N4-H···O13 1.90 Å	0.05
3	C1-C2-N4-C5 -176°; C2-N4-C5-C6 -3°; C10-C11-B12-O13 1°; C11-B12-O13-H25 -180°; C11-B12-O14-H26 -180°; hydrogen bond N4-H···O14 1.90 Å	0.10
4	C1-C2-N4-C5 174°; C2-N4-C5-C6 -145°; C10-C11-B12-O13 -122°; C11-B12-O13-H25 -179°; C11-B12-O14-H26 -176°	3.18
5	C1-C2-N4-C5 4°; C2-N4-C5-C6 -47°; C10-C11-B12-O13 -164°; C11-B12-O13-H25 -179°; C11-B12-O14-H26 -177°; hydrogen bond N4-H···O13 2.03 Å	3.67